**Bond dissociation enthalpy by substituent, calculated (gas phase, 298.15 K, from a machine-learned potential, ±0.02 eV)**

substituent,molecule,product,bond dissociation enthalpy (eV)
dihydroxyboryl,OCPCB(O)O,OCP[CH]B(O)O + [H],3.941
chloro,OCPCCl,OCP[CH]Cl + [H],4.107
fluoromethyl,OCPCCF,OCP[CH]CF + [H],4.118
tert-butyl,CC(C)(C)CPCO,CC(C)(C)[CH]PCO + [H],4.182
trifluoromethyl,OCPCC(F)(F)F,OCP[CH]C(F)(F)F + [H],4.234

substituent,molecule,product,bond dissociation enthalpy (eV)
aminomethyl,NCc1cccc(CN)c1,[CH2]N + NCc1c[c]ccc1,4.116
4-aminophenyl,NCc1cccc(-c2ccc(N)cc2)c1,[CH2]N + Nc1ccc(-c2c[c]ccc2)cc1,4.121
phosphonooxy,NCc1cccc(OP(=O)(O)O)c1,[CH2]N + O=P(O)(O)Oc1c[c]ccc1,4.144
acetamido,CC(=O)Nc1cccc(CN)c1,CC(=O)Nc1c[c]ccc1 + [CH2]N,4.144
acetoxy,CC(=O)Oc1cccc(CN)c1,CC(=O)Oc1c[c]ccc1 + [CH2]N,4.149

substituent,molecule,product,bond dissociation enthalpy (eV)
tert-butyl,CC(C)(C)CCCCCN,CC(C)(C)CCCC[CH]N + [H],3.983
mercapto,NCCCCCS,N[CH]CCCCS + [H],3.987
acetoxy,CC(=O)OCCCCCN,CC(=O)OCCCC[CH]N + [H],3.988
vinyl,C=CCCCCCN,C=CCCCC[CH]N + [H],3.997
methoxycarbonyl,COC(=O)CCCCCN,COC(=O)CCCC[CH]N + [H],4.008